# Reaction thermochemistry, calculated (gas phase, 298.15 K, from a machine-learned potential, ±4 kJ/mol)

| reaction | type | heat of reaction (kJ/mol) | Gibbs energy of reaction (kJ/mol) |
| --- | --- | --- | --- |
| CC(=O)CC(=O)C(=O)c1ccc(C#N)cc1 + chlorine, ClCl -> CC(=O)CC(=O)C(=O)c1ccc(C#N)c(Cl)c1 + hydrogen chloride, Cl | chlorination of the aromatic ring | -112 | -109 |
| O=C(O)c1ncc(Cc2ccccc2)cn1 + methanol, CO -> COC(=O)c1ncc(Cc2ccccc2)cn1 + water, O | esterification with methanol | -10 | -6 |